Calculated geometry (isolated molecules, Å, at the energy minimum):

13
C4H7NS
H 0.055 1.178 -1.876
H 0.976 1.372 0.365
H -0.013 -1.479 0.850
C -0.294 0.488 -1.112
H 1.010 -0.556 1.949
H 0.475 -1.318 -2.441
S -0.724 -1.092 -1.892
C 0.727 0.370 0.011
H 1.645 -0.078 -0.372
C 0.237 -0.474 1.188
N -1.901 0.601 2.255
C -0.956 0.111 1.803
H -1.238 0.875 -0.727

Structure: N#CCCCS

19
C4H12N2S
H 1.622 -0.851 -0.047
H 0.817 1.340 -0.932
H 2.378 -0.013 1.309
H 1.696 3.317 0.151
C 1.645 1.304 -0.213
H -0.265 -1.946 -0.701
H 2.568 1.268 -0.794
C -1.230 -1.732 -0.240
H -1.364 -2.465 0.555
C -1.214 -0.335 0.372
N 1.703 2.455 0.678
H -2.146 -1.297 -2.017
C 1.553 0.023 0.599
H -3.179 -1.765 -0.855
S 0.066 -0.097 1.627
H -2.155 -0.145 0.890
N -2.263 -1.942 -1.246
H 0.882 2.457 1.271
H -1.115 0.425 -0.405

Structure: NCCSCCN

22
C7H13NO
H -0.245 3.694 -0.749
C -0.225 -0.086 -0.884
H 0.795 2.026 1.384
H 0.818 -2.499 0.250
H 0.073 2.002 -2.338
C 0.070 -0.054 1.516
H -0.984 -0.122 -1.664
N -0.014 1.276 -0.415
H -0.767 -4.335 0.368
H 0.778 -0.673 2.065
H -1.711 -0.778 0.503
C 0.769 1.106 0.806
C 0.621 2.115 -1.398
O 0.657 3.455 -0.978
H 0.706 -0.515 -1.292
H 1.807 0.833 0.555
C -1.104 -3.309 0.401
C -0.246 -2.292 0.338
H -2.168 -3.136 0.491
H -0.668 0.312 2.226
H 1.669 1.832 -1.566
C -0.631 -0.850 0.382

Structure: C=C[C@H]1CCN(CO)C1

21
C10H10O
H -0.312 -0.615 -2.380
C -1.067 2.571 1.445
O -0.915 3.465 2.181
H -0.883 1.454 -1.492
H -3.006 0.543 -0.023
H -2.910 0.783 1.722
C 1.043 -2.026 -1.492
C 1.879 -2.299 -0.418
H 1.399 0.549 1.359
C 0.341 -0.824 -1.541
C -1.234 1.571 0.611
C -2.327 0.560 0.831
H 2.424 -3.231 -0.376
H 2.659 -1.571 1.447
C 2.010 -1.365 0.607
H 0.931 -2.747 -2.289
C 1.306 -0.169 0.555
C -0.301 1.417 -0.567
H 0.397 2.255 -0.599
H -1.901 -0.438 0.941
C 0.467 0.116 -0.523

Structure: CC(=C=O)Cc1ccccc1

22
C6H10F3O2P
H -0.661 1.254 -0.487
H -1.403 0.281 0.792
H -2.966 -1.109 -0.998
F 1.865 1.847 2.484
F 0.961 2.777 0.764
F -0.273 2.071 2.380
H -2.311 0.107 -2.115
H -2.307 -1.613 -2.552
H 0.506 -1.235 -3.143
C 0.519 -0.519 -2.323
H 0.179 0.450 -2.692
P -0.541 -1.146 -0.960
H 1.912 -1.924 2.739
O 1.969 -1.237 2.062
O -0.174 -0.985 2.679
C 0.721 0.450 0.962
C -2.187 -0.907 -1.732
C 0.759 -0.660 1.998
H 1.551 -0.429 -1.985
C 0.813 1.794 1.661
C -0.548 0.354 0.120
H 1.619 0.380 0.348

Structure: CP(C)C[C@H](C(=O)O)C(F)(F)F